## Bonds broken and formed, computed (isolated molecules, 298.15 K, bond dissociation enthalpies in kJ/mol, machine-learned potential, ±2 kJ/mol)

CC(C)c1cc(C(C)(C)C)ccn1 + C -> CC(C)(C)c1ccnc(C(C)(C)C)c1 + [H][H]; broken C-H in CC(C)c1cc(C(C)(C)C)ccn1 363.2, C-H in C 438.0; formed C-C in CC(C)(C)c1ccnc(C(C)(C)C)c1 319.0, H-H in [H][H] 435.4; ΔH 801.2 - 754.4 = 46.8 kJ/mol